## Electron affinities of radicals (computed, gas phase, 298.15 K, ±0.02 eV)

radical,anion,electron affinity (eV)
CC(=O)NCNC(=O)[C](N)CN,CC(=O)NCNC(=O)[C-](N)CN,1.240
[CH2]C(=O)NCNC(=O)C(N)CN,[CH2-]C(=O)NCNC(=O)C(N)CN,1.857
CC(=O)[N]CNC(=O)C(N)CN,CC(=O)[N-]CNC(=O)C(N)CN,3.036
CC(=O)NC[N]C(=O)C(N)CN,CC(=O)NC[N-]C(=O)C(N)CN,3.476